Distorted molecules, calculated positions (Å), relaxed positions (Å), forces (meV/Å, ±9) and work on the way back, half of force times distance (meV). Atoms in the order of the SMILES, hydrogens last

**C=C/C=C(\C(N)=O)C(=O)OC(F)(F)F**

C1: at (-2.705, 0.291, -2.403); relaxed (-2.601, 0.383, -2.348); force (7628, 3421, 2912); work (634)
C2: at (-2.039, -0.347, -1.333); relaxed (-2.074, -0.322, -1.335); force (-7885, -3422, -2874); work (98)
C3: at (-0.881, -0.047, -0.750); relaxed (-0.811, 0.091, -0.763); force (5314, 4683, -170); work (510)
C4: at (-0.163, -0.480, 0.292); relaxed (-0.120, -0.476, 0.257); force (2044, -1575, 946); work (24)
C5: at (-0.575, -1.849, 0.935); relaxed (-0.602, -1.732, 0.939); force (1187, 3956, 2352); work (220)
N6: at (-0.113, -1.970, 2.281); relaxed (-0.118, -1.980, 2.174); force (-971, 1177, -3622); work (190)
O7: at (-1.424, -2.471, 0.357); relaxed (-1.411, -2.467, 0.397); force (255, -1595, 513); work (9)
C8: at (1.201, 0.263, 0.672); relaxed (1.119, 0.180, 0.722); force (-2604, -5620, 7036); work (516)
O9: at (1.764, -0.032, 1.815); relaxed (1.734, -0.061, 1.724); force (-1552, 1660, -5160); work (234)
O10: at (1.479, 1.182, -0.137); relaxed (1.539, 1.160, -0.160); force (3412, 3019, -2023); work (92)
C11: at (2.715, 1.926, 0.115); relaxed (2.646, 1.895, 0.173); force (-1711, -2774, 5593); work (264)
F12: at (2.544, 2.592, 1.276); relaxed (2.482, 2.555, 1.307); force (94, -660, -51); work (9)
F13: at (2.815, 2.765, -0.743); relaxed (2.814, 2.772, -0.802); force (741, 3386, -5070); work (161)
F14: at (3.779, 1.156, 0.234); relaxed (3.732, 1.151, 0.262); force (-586, -32, -508); work (7)
H15: at (-3.619, 0.189, -2.823); relaxed (-3.543, 0.104, -2.795); force (-2514, -840, -948); work (-73)
H16: at (-2.007, 1.308, -2.727); relaxed (-2.094, 1.250, -2.752); force (-2317, -2791, 405); work (177)
H17: at (-2.591, -1.279, -0.913); relaxed (-2.562, -1.196, -0.940); force (966, 1758, -756); work (97)
H18: at (-0.336, 0.868, -1.200); relaxed (-0.390, 0.988, -1.198); force (-1215, -1188, 369); work (-38)
H19: at (0.599, -1.345, 2.650); relaxed (0.650, -1.446, 2.542); force (-109, -470, -501); work (48)
H20: at (-0.301, -2.856, 2.597); relaxed (-0.393, -2.848, 2.596); force (-179, -2092, 1557); work (-1)

Sum of the work: 3178 meV. Energy above the relaxed shape: 3241 meV

**COC(=C=O)CC1CCC1**

C1: at (0.175, 1.397, -2.952); relaxed (0.175, 1.397, -2.952); force (-22, -5, 4); work (0)
O2: at (0.342, 1.678, -1.567); relaxed (0.342, 1.678, -1.567); force (-40, 30, 6); work (0)
C3: at (-0.732, 1.248, -0.803); relaxed (-0.732, 1.248, -0.803); force (351, -115, 149); work (0)
C4: at (-1.568, 2.174, -0.366); relaxed (-1.568, 2.174, -0.366); force (-86, 28, 95); work (0)
O5: at (-2.305, 2.985, 0.037); relaxed (-2.305, 2.985, 0.037); force (63, -71, -74); work (0)
C6: at (-0.839, -0.191, -0.400); relaxed (-0.839, -0.191, -0.400); force (-2640, 201, 239); work (0)
C7: at (0.082, -0.675, 0.603); relaxed (0.354, -0.634, 0.426); force (8979, 1527, -6444); work (1823)
C8: at (0.526, -0.044, 1.842); relaxed (0.526, -0.044, 1.842); force (-1614, 259, 2239); work (0)
C9: at (1.016, -1.433, 2.307); relaxed (1.016, -1.433, 2.307); force (336, -99, 132); work (0)
C10: at (0.329, -2.042, 1.065); relaxed (0.329, -2.042, 1.065); force (-1765, -1369, 1552); work (0)
H11: at (1.066, 1.765, -3.452); relaxed (1.066, 1.765, -3.452); force (6, -7, 4); work (0)
H12: at (-0.706, 1.906, -3.345); relaxed (-0.706, 1.906, -3.345); force (8, 6, -1); work (0)
H13: at (0.079, 0.324, -3.129); relaxed (0.079, 0.324, -3.129); force (12, -4, 6); work (0)
H14: at (-1.755, -0.328, 0.179); relaxed (-1.755, -0.328, 0.179); force (-1155, 360, -594); work (0)
H15: at (-0.935, -0.823, -1.289); relaxed (-0.935, -0.823, -1.289); force (262, -118, 263); work (0)
H16: at (1.272, -0.496, -0.146); relaxed (1.272, -0.496, -0.146); force (-2479, -394, 1617); work (0)
H17: at (1.192, 0.806, 1.963); relaxed (1.192, 0.806, 1.963); force (-106, 0, -596); work (0)
H18: at (-0.445, 0.199, 2.276); relaxed (-0.445, 0.199, 2.276); force (43, 324, 1203); work (0)
H19: at (0.698, -1.783, 3.286); relaxed (0.698, -1.783, 3.286); force (-2, 11, -26); work (0)
H20: at (2.099, -1.513, 2.236); relaxed (2.099, -1.513, 2.236); force (-13, 14, -26); work (0)
H21: at (0.831, -2.853, 0.541); relaxed (0.831, -2.853, 0.541); force (-77, 450, -409); work (0)
H22: at (-0.696, -2.342, 1.290); relaxed (-0.696, -2.342, 1.290); force (-61, -1032, 662); work (0)

Sum of the work: 1823 meV. Energy above the relaxed shape: 2186 meV